## Calculated bonds broken and formed (isolated molecules, 298.15 K, bond dissociation enthalpies in kcal/mol, ±0.5 kcal/mol)

NCC1CC(F)CO1 + hydrogen sulfide, S -> FC1COC(S)C1 + methylamine, CN; broken C-C in NCC1CC(F)CO1 80.8, S-H in hydrogen sulfide, S 90.9; formed C-S in FC1COC(S)C1 71.7, C-H in methylamine, CN 92.7; ΔH 171.7 - 164.4 = 7.3 kcal/mol

NCC1CC(N)CO1 + bromine, BrBr -> NC1COC(Br)C1 + NCBr; broken C-C in NCC1CC(N)CO1 79.2, Br-Br in bromine, BrBr 46.0; formed C-Br in NC1COC(Br)C1 69.2, C-Br in NCBr 68.1; ΔH 125.2 - 137.3 = -12.1 kcal/mol

NCC1COC(C=O)C1 + hydrogen chloride, Cl -> O=CCl + NCC1CCOC1; broken C-C in NCC1COC(C=O)C1 77.8, Cl-H in hydrogen chloride, Cl 103.0; formed C-Cl in O=CCl 82.9, C-H in NCC1CCOC1 93.4; ΔH 180.8 - 176.3 = 4.5 kcal/mol